**Electron affinities of radicals (calculated, gas phase, 298.15 K, ±0.5 kcal/mol)**

| radical | anion | electron affinity (kcal/mol) |
| --- | --- | --- |
| CN(C[S])C(=O)CC(=O)O | CN(C[S-])C(=O)CC(=O)O | 71.9 |
| CN(CS)C(=O)[CH]C(=O)O | CN(CS)C(=O)[CH-]C(=O)O | 72.8 |
| CN(CS)C(=O)CC([O])=O | CN(CS)C(=O)CC(=O)[O-] | 92.5 |